# Computed enthalpies of isomers (isolated molecules, 298.15 K)

## C15H14ClNO (±3 kJ/mol)

isomer,ΔH relative to the lowest isomer listed (kJ/mol)
O=C(CCc1ccccc1)Nc1cccc(Cl)c1,2.1
O=C(NCCl)c1cccc(Cc2ccccc2)c1,8.1
CC(=O)Nc1cccc(Cc2ccc(Cl)cc2)c1,0.0
O=C(Cc1ccc(Cl)cc1)NCc1ccccc1,12.4
Cc1ccc(/C(Cc2ccc(Cl)cc2)=N/O)cc1,182.1
O=C(CCl)Nc1cccc(Cc2ccccc2)c1,10.0
COc1ccc([C@@H]2N[C@@H]2c2ccc(Cl)cc2)cc1,195.2
Nc1ccc(/C=C(\O)Cc2ccc(Cl)cc2)cc1,75.4
Nc1ccc([C@@H](C=O)Cc2ccc(Cl)cc2)cc1,61.9

## C18H21N5O (±4 kJ/mol)

isomer,ΔH relative to the lowest isomer listed (kJ/mol)
Cc1c(CN)c(Nc2cccnc2)nc2cc(N)cc(CCO)c12,30.0
CCOc1c(NN)ccc2nnnc(CCCc3ccccc3)c12,304.6
Cc1ccc2c(/C(=N/O)Nc3c[nH]nn3)cc(C(C)(C)C)cc2c1,207.3
O=C(Nc1ccccc1)[C@@H]1NC[C@H]2CCCc3cncnc3[C@@H]2N1,0.0
CC(C)(C)c1ccnc2cc(/N=N/c3cnc[nH]3)c(CCO)cc12,143.1

## C13H20FN3S (±1.2 kJ/mol)

isomer,ΔH relative to the lowest isomer listed (kJ/mol)
F[C@@]12CCCC[C@@H](Nc3ccn[nH]3)[C@H]1SCCC2,13.2
F[C@@]12CCCC[C@H](Nc3ccn[nH]3)[C@H]1SCCC2,14.8
F[C@@]12CCCC[C@H](Nc3ccn[nH]3)[C@@H]1SCCC2,0.0
F[C@@]12CCCC[C@@H](Nc3ccn[nH]3)[C@@H]1SCCC2,11.2

## C8H9NO2 (±2 kJ/mol)

isomer,ΔH relative to the lowest isomer listed (kJ/mol)
C[C@@H]1NC(=O)[C@@H]1c1ccco1,0.0
CC#C[C@@H]1C(=O)N[C@@H]1[C@H]1CO1,224.2

## C11H10OS2 (±3 kJ/mol)

isomer,ΔH relative to the lowest isomer listed (kJ/mol)
CC(=O)Cc1ccc(-c2cccs2)s1,0.0
O/C(=C\c1cccs1)Cc1cccs1,45.4
C[S@@](=O)c1cccc(-c2cccs2)c1,55.1

## C10H16N4O (±1 kJ/mol)

isomer,ΔH relative to the lowest isomer listed (kJ/mol)
CN(C)[C@@H]1NCCc2c(/C=N\O)c[nH]c21,1.6
CN(C)[C@@H]1NCCc2c(/C=N/O)c[nH]c21,0.0